Conformers (computed, isolated molecules, atoms numbered as in the SMILES, hydrogens last, ±0.1 kcal/mol)

CC(=O)OC(=O)C[S@](C)=O:

| conformer | shape | ΔE (kcal/mol) |
| --- | --- | --- |
| 1 | C1-C2-O4-C5 -159°; C2-O4-C5-O6 -152°; O4-C5-C7-S8 60°; C5-C7-S8-C9 49° | 0.00 |
| 2 | C1-C2-O4-C5 45°; C2-O4-C5-O6 19°; O4-C5-C7-S8 98°; C5-C7-S8-C9 75° | 1.13 |
| 3 | C1-C2-O4-C5 161°; C2-O4-C5-O6 145°; O4-C5-C7-S8 -59°; C5-C7-S8-C9 180° | 1.52 |
| 4 | C1-C2-O4-C5 172°; C2-O4-C5-O6 144°; O4-C5-C7-S8 -141°; C5-C7-S8-C9 -79° | 3.35 |

CC(=O)OC(=O)Cc1ccc(C#N)cc1:

| conformer | shape | ΔE (kcal/mol) |
| --- | --- | --- |
| 1 | C1-C2-O4-C5 -165°; C2-O4-C5-O6 -140°; O4-C5-C7-C8 40°; C5-C7-C8-C9 64° | 0.00 |
| 2 | C1-C2-O4-C5 41°; C2-O4-C5-O6 15°; O4-C5-C7-C8 77°; C5-C7-C8-C9 85° | 0.82 |
| 3 | C1-C2-O4-C5 -40°; C2-O4-C5-O6 -14°; O4-C5-C7-C8 -75°; C5-C7-C8-C9 -83° | 0.84 |
| 4 | C1-C2-O4-C5 -176°; C2-O4-C5-O6 -123°; O4-C5-C7-C8 -144°; C5-C7-C8-C9 -85° | 1.00 |
| 5 | C1-C2-O4-C5 -35°; C2-O4-C5-O6 -4°; O4-C5-C7-C8 78°; C5-C7-C8-C9 -88° | 1.45 |

CC(=O)OC(=O)Cc1ccc(Cl)cc1:

| conformer | shape | ΔE (kcal/mol) |
| --- | --- | --- |
| 1 | C1-C2-O4-C5 164°; C2-O4-C5-O6 141°; O4-C5-C7-C8 -41°; C5-C7-C8-C9 -64° | 0.00 |
| 2 | C1-C2-O4-C5 -39°; C2-O4-C5-O6 -16°; O4-C5-C7-C8 -78°; C5-C7-C8-C9 -88° | 0.81 |
| 3 | C1-C2-O4-C5 -38°; C2-O4-C5-O6 -17°; O4-C5-C7-C8 -76°; C5-C7-C8-C9 -82° | 0.82 |
| 4 | C1-C2-O4-C5 -178°; C2-O4-C5-O6 -119°; O4-C5-C7-C8 -150°; C5-C7-C8-C9 -90° | 1.42 |
| 5 | C1-C2-O4-C5 -43°; C2-O4-C5-O6 -9°; O4-C5-C7-C8 -173°; C5-C7-C8-C9 105° | 1.78 |

CC(=O)OC(=O)Cc1ccc(F)cc1:

| conformer | shape | ΔE (kcal/mol) |
| --- | --- | --- |
| 1 | C1-C2-O4-C5 162°; C2-O4-C5-O6 141°; O4-C5-C7-C8 -41°; C5-C7-C8-C9 -64° | 0.00 |
| 2 | C1-C2-O4-C5 -39°; C2-O4-C5-O6 -17°; O4-C5-C7-C8 -76°; C5-C7-C8-C9 -82° | 0.79 |
| 3 | C1-C2-O4-C5 -176°; C2-O4-C5-O6 -122°; O4-C5-C7-C8 -147°; C5-C7-C8-C9 93° | 1.42 |
| 4 | C1-C2-O4-C5 37°; C2-O4-C5-O6 6°; O4-C5-C7-C8 -80°; C5-C7-C8-C9 -93° | 1.58 |
| 5 | C1-C2-O4-C5 -41°; C2-O4-C5-O6 -10°; O4-C5-C7-C8 -172°; C5-C7-C8-C9 101° | 1.78 |

CC(=O)OC(=O)Cc1ccccc1:

| conformer | shape | ΔE (kcal/mol) |
| --- | --- | --- |
| 1 | C1-C2-O4-C5 161°; C2-O4-C5-O6 141°; O4-C5-C7-C8 -41°; C5-C7-C8-C9 -64° | 0.00 |
| 2 | C1-C2-O4-C5 -39°; C2-O4-C5-O6 -19°; O4-C5-C7-C8 -76°; C5-C7-C8-C9 96° | 0.75 |
| 3 | C1-C2-O4-C5 -38°; C2-O4-C5-O6 -6°; O4-C5-C7-C8 83°; C5-C7-C8-C9 -94° | 1.69 |
| 4 | C1-C2-O4-C5 -178°; C2-O4-C5-O6 -118°; O4-C5-C7-C8 -151°; C5-C7-C8-C9 -91° | 1.70 |
| 5 | C1-C2-O4-C5 -40°; C2-O4-C5-O6 -11°; O4-C5-C7-C8 176°; C5-C7-C8-C9 -87° | 1.91 |

CC(=O)OC(=O)Cc1ccco1:

| conformer | shape | ΔE (kcal/mol) |
| --- | --- | --- |
| 1 | C1-C2-O4-C5 -165°; C2-O4-C5-O6 -135°; O4-C5-C7-C8 35°; C5-C7-C8-C9 -110° | 0.00 |
| 2 | C1-C2-O4-C5 -168°; C2-O4-C5-O6 -130°; O4-C5-C7-C8 48°; C5-C7-C8-C9 97° | 1.02 |
| 3 | C1-C2-O4-C5 -42°; C2-O4-C5-O6 -15°; O4-C5-C7-C8 -56°; C5-C7-C8-C9 123° | 1.58 |
| 4 | C1-C2-O4-C5 43°; C2-O4-C5-O6 15°; O4-C5-C7-C8 58°; C5-C7-C8-C9 -120° | 1.58 |
| 5 | C1-C2-O4-C5 -47°; C2-O4-C5-O6 -15°; O4-C5-C7-C8 -86°; C5-C7-C8-C9 -102° | 2.17 |